Relaxed molecules, calculated positions (bohr). Atoms in the order of the SMILES, hydrogens last

Positions:
C1 -5.532 -0.038 2.294
S2 -3.346 2.461 2.603
O3 -3.059 3.590 0.144
O4 -4.082 3.981 4.717
C5 -0.519 0.900 3.326
C6 1.347 0.934 1.622
C7 3.745 -0.360 1.833
C8 5.199 -0.829 -0.203
C9 4.606 -0.135 -2.826
C10 2.474 -0.606 -4.116
C11 0.226 -2.088 -3.234
O12 -2.082 -0.738 -3.482
H13 -7.353 0.851 1.938
H14 -5.593 -1.100 4.050
H15 -4.972 -1.211 0.703
H16 -0.445 -0.056 5.131
H17 1.028 1.986 -0.105
H18 4.362 -0.989 3.678
H19 7.015 -1.727 0.098
H20 6.126 0.801 -3.832
H21 2.358 0.061 -6.050
H22 0.011 -3.736 -4.451
H23 0.500 -2.772 -1.309
H24 -2.009 0.815 -2.530

Bonds of each atom but hydrogen, with their lengths:
C1: S2 3.335, H13 2.057, H14 2.053, H15 2.054
S2: C1 3.335, O3 2.721, O4 2.706, C5 3.309
O3: S2 2.721
O4: S2 2.706
C5: S2 3.309, C6 2.527, H16 2.044
C6: C5 2.527, C7 2.733, H17 2.047
C7: C6 2.733, C8 2.545, H18 2.045
C8: C7 2.545, C9 2.777, H19 2.048
C9: C8 2.777, C10 2.536, H20 2.049
C10: C9 2.536, C11 2.833, H21 2.049
C11: C10 2.833, O12 2.685, H22 2.060, H23 2.061
O12: C11 2.685, H24 1.823

Double bonds: S2=O3, S2=O4, C5=C6, C7=C8, C9=C10

SMILES: CS(=O)(=O)/C=C/C=C\C=C/CO


Positions:
C1 -1.206 -3.440 3.224
C2 -2.357 -2.682 1.118
C3 -1.074 -1.490 -1.128
C4 1.754 -1.731 -1.072
C5 3.321 0.224 -0.807
C6 2.432 2.897 -0.504
C7 -0.343 3.011 0.249
C8 -1.905 1.261 -1.383
F9 -1.609 1.995 -3.905
H10 -2.266 -4.267 4.759
H11 0.817 -3.256 3.457
H12 -4.390 -2.891 0.961
H13 -1.781 -2.449 -2.819
H14 2.514 -3.620 -1.275
H15 5.342 -0.103 -0.850
H16 2.718 3.912 -2.279
H17 3.584 3.862 0.909
H18 -1.070 4.931 0.098
H19 -0.571 2.401 2.207
H20 -3.914 1.435 -0.961

Bonds of each atom but hydrogen, with their lengths:
C1: C2 2.517, H10 2.041, H11 2.045
C2: C1 2.517, C3 2.848, H12 2.050
C3: C2 2.848, C4 2.839, C8 2.885, H13 2.069
C4: C3 2.839, C5 2.519, H14 2.046
C5: C4 2.519, C6 2.833, H15 2.048
C6: C5 2.833, C7 2.878, H16 2.065, H17 2.063
C7: C6 2.878, C8 2.858, H18 2.059, H19 2.063
C8: C3 2.885, C7 2.858, F9 2.643, H20 2.060
F9: C8 2.643

Double bonds: C1=C2, C4=C5

SMILES: C=C[C@@H]1C=CCC[C@H]1F


Positions:
C1 4.960 3.375 1.211
S2 2.862 0.716 1.267
O3 4.221 -1.407 0.010
C4 0.732 1.937 -1.115
C5 -1.745 0.504 -1.325
C6 -3.446 0.879 0.980
O7 -2.871 2.308 2.651
O8 -5.589 -0.420 0.980
S9 -1.594 -2.817 -2.332
C10 -0.855 -4.409 0.565
O11 -4.337 -3.378 -2.815
H12 5.609 3.678 -0.718
H13 3.983 5.024 1.954
H14 6.546 2.887 2.423
H15 0.304 3.893 -0.644
H16 1.797 1.838 -2.877
H17 -2.775 1.259 -2.954
H18 -5.622 -1.591 -0.481
H19 -2.111 -3.783 2.068
H20 1.130 -4.105 1.002
H21 -1.201 -6.391 0.145

Bonds of each atom but hydrogen, with their lengths:
C1: S2 3.387, H12 2.058, H13 2.056, H14 2.055
S2: C1 3.387, O3 2.817, C4 3.421
O3: S2 2.817
C4: S2 3.421, C5 2.869, H15 2.057, H16 2.061
C5: C4 2.869, C6 2.889, S9 3.474, H17 2.070
C6: C5 2.889, O7 2.273, O8 2.506
O7: C6 2.273
O8: C6 2.506, H18 1.873
S9: C5 3.474, C10 3.387, O11 2.841
C10: S9 3.387, H19 2.056, H20 2.055, H21 2.055
O11: S9 2.841

Double bonds: S2=O3, C6=O7, S9=O11

SMILES: C[S@](=O)C[C@H](C(=O)O)[S@@](C)=O


Positions:
O1 1.366 4.542 4.130
C2 1.413 3.958 1.942
C3 -0.666 4.468 0.055
C4 -1.767 2.019 -0.896
C5 -3.014 0.408 0.778
C6 -3.965 -1.894 -0.037
C7 -3.659 -2.551 -2.556
N8 -4.652 -4.986 -3.435
O9 -4.395 -5.502 -5.673
O10 -5.675 -6.351 -1.879
C11 -2.438 -0.994 -4.270
C12 -1.487 1.297 -3.413
O13 3.343 2.728 0.809
C14 5.204 1.697 2.464
C15 4.538 -0.989 3.116
C16 3.015 -2.568 1.443
O17 1.953 -1.458 3.678
H18 0.113 5.546 -1.517
H19 -2.090 5.605 1.006
H20 -3.198 0.935 2.743
H21 -4.918 -3.172 1.233
H22 -2.242 -1.584 -6.211
H23 -0.507 2.532 -4.715
H24 5.327 2.842 4.167
H25 6.991 1.759 1.450
H26 5.867 -1.901 4.385
H27 3.226 -4.601 1.519
H28 2.312 -1.782 -0.309

Bonds of each atom but hydrogen, with their lengths:
O1: C2 2.265
C2: O1 2.265, C3 2.854, O13 2.554
C3: C2 2.854, C4 2.849, H18 2.059, H19 2.055
C4: C3 2.849, C5 2.637, C12 2.633
C5: C4 2.637, C6 2.621, H20 2.043
C6: C5 2.621, C7 2.621, H21 2.038
C7: C6 2.621, N8 2.773, C11 2.618
N8: C7 2.773, O9 2.311, O10 2.309
O9: N8 2.311
O10: N8 2.309
C11: C7 2.618, C12 2.624, H22 2.038
C12: C4 2.633, C11 2.624, H23 2.045
O13: C2 2.554, C14 2.695
C14: O13 2.695, C15 2.843, H24 2.056, H25 2.056
C15: C14 2.843, C16 2.759, O17 2.687, H26 2.051
C16: C15 2.759, O17 2.712, H27 2.045, H28 2.045
O17: C15 2.687, C16 2.712

Double bonds: O1=C2, N8=O9
Aromatic bonds: C4:C5, C4:C12, C5:C6, C6:C7, C7:C11, C11:C12

SMILES: O=C(Cc1ccc([N+](=O)[O-])cc1)OC[C@@H]1CO1


Positions:
C1 -0.814 3.785 -5.826
C2 -0.119 4.115 -3.686
C3 0.728 4.543 -1.097
C4 0.671 2.240 0.540
O5 1.466 2.746 2.925
C6 -0.049 -0.085 -0.132
N7 0.048 -2.026 1.744
C8 -2.466 -3.043 2.246
C9 1.769 -4.043 0.991
H10 -1.431 3.498 -7.714
H11 -0.442 5.993 -0.211
H12 2.655 5.280 -1.106
H13 1.354 1.123 3.781
H14 -0.684 -0.511 -2.034
H15 -3.284 -3.946 0.566
H16 -3.713 -1.524 2.846
H17 -2.350 -4.445 3.749
H18 1.145 -4.983 -0.751
H19 3.644 -3.264 0.678
H20 1.870 -5.452 2.489

Bonds of each atom but hydrogen, with their lengths:
C1: C2 2.274, H10 2.007
C2: C1 2.274, C3 2.757
C3: C2 2.757, C4 2.826, H11 2.063, H12 2.063
C4: C3 2.826, O5 2.564, C6 2.525
O5: C4 2.564, H13 1.838
C6: C4 2.525, N7 2.701, H14 2.050
N7: C6 2.701, C8 2.758, C9 2.756
C8: N7 2.758, H15 2.075, H16 2.055, H17 2.059
C9: N7 2.756, H18 2.075, H19 2.054, H20 2.059

Double bond: C4=C6
Triple bond: C1#C2

SMILES: C#CC/C(O)=C/N(C)C


Positions:
C1 -3.322 -0.417 2.497
C2 -2.566 -2.408 1.158
C3 -2.437 -2.477 -1.665
C4 0.286 -2.741 -2.633
C5 1.827 -0.550 -1.950
C6 2.975 1.306 -1.337
O7 4.320 3.333 -0.742
C8 3.554 4.545 1.416
F9 3.732 3.064 3.422
F10 5.056 6.503 1.702
F11 1.188 5.336 1.240
H12 -3.927 1.305 1.577
H13 -3.352 -0.457 4.538
H14 -1.949 -4.102 2.139
H15 -3.520 -4.082 -2.378
H16 -3.274 -0.762 -2.442
H17 1.137 -4.452 -1.858
H18 0.277 -2.943 -4.683

Bonds of each atom but hydrogen, with their lengths:
C1: C2 2.516, H12 2.044, H13 2.042
C2: C1 2.516, C3 2.827, H14 2.052
C3: C2 2.827, C4 2.902, H15 2.063, H16 2.060
C4: C3 2.902, C5 2.764, H17 2.062, H18 2.060
C5: C4 2.764, C6 2.267
C6: C5 2.267, O7 2.504
O7: C6 2.504, C8 2.591
C8: O7 2.591, F9 2.500, F10 2.484, F11 2.501
F9: C8 2.500
F10: C8 2.484
F11: C8 2.501

Double bond: C1=C2
Triple bond: C5#C6

SMILES: C=CCCC#COC(F)(F)F